## Enthalpies of isomers (computed, isolated molecules, 298.15 K, from a machine-learned potential, ±1.2 kJ/mol)

### C5H11NO

isomer: ΔH relative to the lowest isomer listed (kJ/mol)
C/N=C(\C)CCO: 0.0
C/N=C(/C)CCO: 16.9

### C10H12ClN9O3S

C[C@H](c1ccc2nc(Cl)nnc2n1)[C@@](NN)(NOC#N)S(N)(=O)=O: 5.2
C[C@H](c1ccc2nc(Cl)nnc2n1)[C@](NN)(NOC#N)S(N)(=O)=O: 0.0

### C12H22FN3O2

C=C(F)[C@]1(NC(C)=O)CN(C)CCC[C@H]1OCN: 0.0
C=C(F)[C@]1(NC(C)=O)CN(C)CCC[C@@H]1OCN: 16.2

### C12H23N3O2

COC(=O)[C@H](N[C@H]1CC[C@H](N)C1)[C@@H]1CCCN1: 1.3
COC(=O)[C@H](N[C@H]1CC[C@@H](N)C1)[C@@H]1CCCN1: 0.0
COC(=O)[C@H](N[C@@H]1CC[C@H](N)C1)[C@H]1CCCN1: 4.6
COC(=O)[C@H](N[C@H]1CC[C@H](N)C1)[C@H]1CCCN1: 5.4